# Geometry (computed, gas phase, Å, at the energy minimum)

17
C4H7NO4S
O 0.879 0.176 2.601
C 0.145 1.043 -0.250
O -1.980 1.090 0.946
O -0.703 -1.103 1.835
H -0.109 1.935 -0.826
N -0.116 -0.039 1.930
O -1.417 -0.478 -1.218
C -0.252 -0.158 -1.089
H -0.328 2.005 1.635
C 0.843 -0.951 -1.749
H 0.409 -1.667 -2.441
C -0.623 1.128 1.067
S 1.858 -1.765 -0.484
H 0.851 -2.415 0.113
H 1.526 -0.287 -2.279
H -2.198 0.442 0.259
H 1.215 1.046 -0.052

Structure: O=C(CS)C[C@@H](O)[N+](=O)[O-]

26
C8H15NO2
C 2.288 -0.438 4.330
H -1.682 0.769 0.103
H -2.822 -0.321 -0.706
H 1.340 0.024 4.594
C -2.369 0.683 -0.736
H 2.229 -1.506 4.523
H -2.065 1.029 -4.031
H -3.390 1.545 -2.983
H 3.101 0.009 4.889
H 0.954 1.241 -1.166
N -1.667 0.926 -1.985
H 2.457 0.611 0.591
C -0.562 -0.009 -2.152
C 0.986 -0.670 -0.306
H -3.040 -0.184 -3.175
H 2.948 -1.063 0.465
H -0.901 -1.056 -2.073
O 0.682 -1.259 2.436
C 0.531 0.242 -1.163
H -3.159 1.422 -0.617
C -2.588 0.818 -3.100
O 2.591 -0.197 2.952
C 2.092 -0.412 0.665
H 0.540 -1.658 -0.285
C 1.679 -0.679 2.091
H -0.171 0.131 -3.162

Structure: COC(=O)C/C=C/CN(C)C

26
C8H15NO2
O -0.623 1.500 -1.841
C 1.115 -1.642 0.205
C -0.396 -0.704 1.815
H -0.471 3.027 0.398
N -0.211 -1.086 0.419
O 1.482 1.341 -1.076
H -2.217 -1.598 0.148
H 1.231 -1.903 -0.846
H -1.189 -2.964 0.631
H -1.438 -0.392 1.931
H 1.185 0.239 3.066
H 0.266 0.112 -3.097
C -0.302 1.949 0.442
H 0.675 1.800 -3.436
H -0.966 1.195 -3.803
H 1.283 -2.546 0.811
H -1.095 -2.312 -1.017
H 1.869 -0.899 0.453
C 0.567 1.596 1.610
C 0.313 1.547 -0.877
H -0.251 -1.570 2.481
C 0.519 0.416 2.231
H 1.281 2.337 1.944
C -1.229 -2.042 0.029
H -1.278 1.472 0.508
C -0.121 1.128 -3.127

Structure: COC(=O)C/C=C\CN(C)C

44
C17H22N2O3
H 0.389 0.626 0.874
O -1.253 3.520 -1.395
C -1.075 -0.919 1.112
C 4.897 -3.590 0.766
H 6.279 -1.478 3.016
H 6.756 -3.614 1.844
H -4.049 2.137 1.247
C 5.832 -3.085 1.660
C -2.354 1.157 0.330
C 3.442 -1.724 1.176
C -3.799 1.655 0.301
H 2.981 -3.317 -0.182
H -0.346 3.675 -3.453
N -4.107 2.572 -0.788
H 2.191 -0.148 1.555
C -0.471 0.180 -1.058
H -4.428 1.110 -2.215
C 1.201 -1.234 0.170
C 5.565 -1.888 2.317
H -1.705 2.012 0.535
N 2.262 -0.979 0.995
H -2.205 0.956 -3.137
H -0.689 -1.362 2.032
C -1.955 0.579 -1.028
H 5.094 -4.519 0.249
H -4.463 0.790 0.198
O 1.143 -2.184 -0.589
H -1.465 -1.741 0.509
C -3.783 1.980 -2.071
H -4.019 2.692 -2.864
H -2.559 -0.325 -1.175
H -3.569 3.421 -0.669
O -0.858 2.856 -3.491
H -1.952 0.601 2.374
C -2.320 1.504 -2.201
H -3.119 -0.433 1.578
C 4.379 -1.212 2.077
C -1.431 2.716 -2.278
C 0.051 -0.253 0.317
C 3.702 -2.924 0.514
H 4.175 -0.279 2.588
H -0.326 -0.646 -1.755
C -2.175 0.099 1.430
H 0.136 1.015 -1.416

Structure: O=C(Nc1ccccc1)[C@@H]1CC[C@@H]2CNC[C@@H](C(=O)O)[C@H]2C1

44
C17H22N2O3
H 0.103 0.522 -1.841
H -2.614 -0.342 1.359
C -0.836 2.586 0.774
H -1.547 3.186 0.201
H 0.513 -2.487 -2.549
H 5.826 -2.719 2.039
H -2.356 -1.963 -0.594
H 1.350 -0.272 -0.568
C 3.879 0.030 1.565
C 2.939 -0.516 0.691
O 0.042 -2.106 -1.796
N 1.872 0.218 0.139
H -3.828 -1.257 -2.410
H 3.794 1.059 1.867
C -0.577 0.964 -1.106
C 1.362 1.410 0.573
C 4.078 -2.645 0.789
C -2.276 0.474 0.714
C 5.020 -2.107 1.661
H 2.298 -2.278 -0.353
H -3.020 0.303 -2.512
H -4.230 1.356 0.793
H -2.296 1.990 2.247
C -1.570 1.519 1.581
H -0.845 1.010 2.222
C -3.302 -0.507 -1.824
C 3.043 -1.857 0.310
H 5.635 -0.347 2.718
H -5.041 0.262 -1.109
H 4.144 -3.680 0.487
H -1.300 1.533 -1.694
C -2.046 -1.118 -1.218
O -1.422 -1.786 -3.456
C 0.157 1.954 -0.203
C -1.300 -0.127 -0.309
C 4.910 -0.775 2.041
O 1.841 2.047 1.493
H -3.279 1.881 -0.598
H -0.556 -0.693 0.256
H 0.580 2.747 -0.827
C -3.528 1.014 0.032
N -4.158 -0.055 -0.736
C -1.154 -1.686 -2.289
H -0.303 3.258 1.443

Structure: O=C(Nc1ccccc1)[C@@H]1CC[C@H]2CNC[C@@H](C(=O)O)[C@H]2C1